Computed forces (±0.2 kcal/mol/Å), one bond to hydrogen stretched or pressed. Atoms in the order of the SMILES, hydrogens last

molecule	bond	relaxed length (Å)	length (Å)	force on H, away from its neighbour (kcal/mol/Å)	energy above the relaxed shape (kcal/mol)
C=C[C@@H](OC/C=C\C)C(=C)C	C5–H17	1.092	1.310	-88.6	11.9